Computed bond lengths and angles (gas phase, atoms numbered as in the SMILES, hydrogens last)

O[C@@H](F)C[C@H]1[C@H](Cl)CC[C@@H]1O

bond     length (Å)
O1-C2    1.369
C2-F3    1.413
C2-C4    1.517
C4-C5    1.518
C5-C6    1.520
C6-Cl7   1.784
C6-C8    1.526
C8-C9    1.544
C9-C10   1.535
C10-O11  1.422
C10-C5   1.532

angle       value (degrees)
O1-C2-F3    109.0
O1-C2-C4    115.4
F3-C2-C4    107.7
C2-C4-C5    115.0
C4-C5-C6    114.3
C4-C5-C10   116.8
C6-C5-C10   100.8
C5-C6-Cl7   113.2
C5-C6-C8    104.1
Cl7-C6-C8   113.0
C6-C8-C9    104.1
C8-C9-C10   106.1
C9-C10-O11  110.1
C9-C10-C5   104.6

O[C@@H](F)Cc1ncc(/C=C/c2ccncc2)o1

bond     length (Å)
O1-C2    1.365
C2-F3    1.392
C2-C4    1.523
C4-C5    1.486
C5:N6    1.295
N6:C7    1.387
C7:C8    1.358
C8-C9    1.437
C9=C10   1.344
C10-C11  1.462
C11:C12  1.395
C12:C13  1.389
C13:N14  1.334
N14:C15  1.338
C15:C16  1.386
C8:O17   1.374
O17:C5   1.349
C16:C11  1.398

angle       value (degrees)
O1-C2-F3    110.4
O1-C2-C4    114.4
F3-C2-C4    106.8
C2-C4-C5    111.7
C4-C5-N6    127.4
C4-C5-O17   118.5
N6-C5-O17   114.1
C5-N6-C7    104.6
N6-C7-C8    109.2
C7-C8-C9    133.5
C7-C8-O17   107.2
C9-C8-O17   119.3
C8-C9-C10   124.0
C9-C10-C11  125.5